# Calculated proton affinities (isolated molecules, 298.15 K, ±1.8 kJ/mol)

## CCCC(N)CCl

| ion formed | atom | proton affinity (kJ/mol) |
| --- | --- | --- |
| CCCC([NH3+])CCl | N | 918 |

## NCC(N)C(=O)OCS

| ion formed | atom | proton affinity (kJ/mol) |
| --- | --- | --- |
| NCC([NH3+])C(=O)OCS | N | 945 |
| NC(C[NH3+])C(=O)OCS | N | 945 |
| NCC(N)C(=O)OC[SH2+] | S | 765 |

## C=CC1CNCN1

| ion formed | atom | proton affinity (kJ/mol) |
| --- | --- | --- |
| C=CC1CNC[NH2+]1 | N | 946 |
| C=CC1C[NH2+]CN1 | N | 939 |

## CN=NCN

| ion formed | atom | proton affinity (kJ/mol) |
| --- | --- | --- |
| CN=NC[NH3+] | N | 908 |

## O=C(CCl)CCl

| ion formed | atom | proton affinity (kJ/mol) |
| --- | --- | --- |
| [OH+]=C(CCl)CCl | O | 774 |